**Bond strengths, calculated (gas phase, 298.15 K, ±1.9 kJ/mol)**

Fc1nc(C(F)F)ns1

bond	radicals formed	bond dissociation enthalpy (kJ/mol)
C-H	F[C](F)c1nsc(F)n1 + [H]	399
C-C	Fc1n[c]ns1 + F[CH]F	437
C-F	F[CH]c1nsc(F)n1 + [F]	448
C-F	[F] + FC(F)c1n[c]sn1	517

Fc1nc(Cl)no1

bond	radicals formed	bond dissociation enthalpy (kJ/mol)
C-Cl	Fc1n[c]no1 + [Cl]	414
C-F	[F] + Clc1n[c]on1	548

Fc1nc(Cl)ns1

bond	radicals formed	bond dissociation enthalpy (kJ/mol)
C-Cl	Fc1n[c]ns1 + [Cl]	398
C-F	[F] + Clc1n[c]sn1	518

Fc1nc(N=Cc2ccccc2)[nH]c1F

bond	radicals formed	bond dissociation enthalpy (kJ/mol)
N-H	FC1=C(F)N=C(N=Cc2ccccc2)[N]1 + [H]	328
C-H	Fc1nc(N=[C]c2ccccc2)[nH]c1F + [H]	431
C-N	Fc1n[c][nH]c1F + [N]=Cc1ccccc1	432
C-C	[CH]=Nc1nc(F)c(F)[nH]1 + [c]1ccccc1	471
C-H	Fc1nc(N=Cc2c[c]ccc2)[nH]c1F + [H]	472
C-H	Fc1nc(N=Cc2cc[c]cc2)[nH]c1F + [H]	472
C-H	Fc1nc(N=Cc2[c]cccc2)[nH]c1F + [H]	474
C-F	Fc1[c][nH]c(N=Cc2ccccc2)n1 + [F]	514
C-F	[F] + Fc1[c]nc(N=Cc2ccccc2)[nH]1	533